Computed bonds broken and formed (isolated molecules, 298.15 K, bond dissociation enthalpies in kcal/mol, from a machine-learned potential, ±0.5 kcal/mol)

CC(=O)NC=C=CC(N)=O + Br (hydrogen bromide) -> CC(=O)Br + NC=C=CC(N)=O: ΔH 12.4 kcal/mol
  broken: C-N in CC(=O)NC=C=CC(N)=O 84.0, Br-H in Br (hydrogen bromide) 87.2
  formed: C-Br in CC(=O)Br 69.3, N-H in NC=C=CC(N)=O 89.5